**Conformers, computed (gas phase, atoms numbered as in the SMILES, hydrogens last, from a machine-learned potential, ±0.004 eV)**

C#CC[C@@H](C=O)COC:

conformer	shape	energy above the lowest (eV)
1	C2-C3-C4-C5 173°; C3-C4-C5-O6 -13°; C3-C4-C7-O8 -64°; C4-C7-O8-C9 179°	0.000
2	C2-C3-C4-C5 -61°; C3-C4-C5-O6 135°; C3-C4-C7-O8 60°; C4-C7-O8-C9 -180°	0.036
3	C2-C3-C4-C5 173°; C3-C4-C5-O6 1°; C3-C4-C7-O8 174°; C4-C7-O8-C9 180°	0.039
4	C2-C3-C4-C5 62°; C3-C4-C5-O6 126°; C3-C4-C7-O8 61°; C4-C7-O8-C9 179°	0.049
5	C2-C3-C4-C5 -70°; C3-C4-C5-O6 -15°; C3-C4-C7-O8 64°; C4-C7-O8-C9 -176°	0.075

O=C(O)C/N=C\c1cccs1:

conformer	shape	energy above the lowest (eV)
1	O1-C2-O3-H12 180°; O1-C2-C4-N5 -179°; C2-C4-N5-C6 180°; N5-C6-C7-C8 -179°; hydrogen bond O3-H···N5 1.91 Å	0.000
2	O1-C2-O3-H12 -180°; O1-C2-C4-N5 179°; C2-C4-N5-C6 179°; N5-C6-C7-C8 1°; hydrogen bond O3-H···N5 1.91 Å	0.039
3	O1-C2-O3-H12 -176°; O1-C2-C4-N5 153°; C2-C4-N5-C6 -103°; N5-C6-C7-C8 32°; hydrogen bond O3-H···N5 2.07 Å	0.171

COC(=O)C1=C[C@@H]1C1CC1:

conformer	shape	energy above the lowest (eV)
1	C1-O2-C3-O4 0°; O2-C3-C5-C6 -14°; C6-C7-C8-C9 -56°	0.000
2	C1-O2-C3-O4 0°; O2-C3-C5-C6 174°; C6-C7-C8-C9 -58°	0.004
3	C1-O2-C3-O4 0°; O2-C3-C5-C6 -1°; C6-C7-C8-C9 67°	0.030
4	C1-O2-C3-O4 0°; O2-C3-C5-C6 179°; C6-C7-C8-C9 115°	0.043
5	C1-O2-C3-O4 0°; O2-C3-C5-C6 2°; C6-C7-C8-C9 115°	0.047

O=CC(=O)/C=C/[C@@H](O)c1ccc(C(F)(F)F)cc1:

conformer	shape	energy above the lowest (eV)
1	O1-C2-C3-O4 179°; C2-C3-C5-C6 180°; C5-C6-C7-O8 -3°; C6-C7-O8-H23 176°; C6-C7-C9-C10 -70°	0.000
2	O1-C2-C3-O4 178°; C2-C3-C5-C6 -179°; C5-C6-C7-O8 125°; C6-C7-O8-H23 -57°; C6-C7-C9-C10 74°	0.027
3	O1-C2-C3-O4 171°; C2-C3-C5-C6 -6°; C5-C6-C7-O8 -5°; C6-C7-O8-H23 176°; C6-C7-C9-C10 106°	0.030
4	O1-C2-C3-O4 -178°; C2-C3-C5-C6 179°; C5-C6-C7-O8 -8°; C6-C7-O8-H23 -60°; C6-C7-C9-C10 -95°	0.031
5	O1-C2-C3-O4 -180°; C2-C3-C5-C6 178°; C5-C6-C7-O8 131°; C6-C7-O8-H23 174°; C6-C7-C9-C10 100°	0.044

O=CC(=O)/C=C\[C@@H](O)c1ccc(C(F)(F)F)cc1:

conformer	shape	energy above the lowest (eV)
1	O1-C2-C3-O4 -175°; C2-C3-C5-C6 165°; C5-C6-C7-O8 72°; C6-C7-O8-H23 -73°; C6-C7-C9-C10 61°; hydrogen bond O8-H···O4 2.01 Å	0.000
2	O1-C2-C3-O4 176°; C2-C3-C5-C6 -169°; C5-C6-C7-O8 146°; C6-C7-O8-H23 178°; C6-C7-C9-C10 105°	0.008
3	O1-C2-C3-O4 175°; C2-C3-C5-C6 -168°; C5-C6-C7-O8 144°; C6-C7-O8-H23 179°; C6-C7-C9-C10 102°	0.008
4	O1-C2-C3-O4 177°; C2-C3-C5-C6 -164°; C5-C6-C7-O8 -61°; C6-C7-O8-H23 65°; C6-C7-C9-C10 35°; hydrogen bond O8-H···O4 1.89 Å	0.055

CC[C@H]1C=C[C@@H](c2ccc(OC)cc2)C=C1:

conformer	shape	energy above the lowest (eV)
1	C1-C2-C3-C4 -63°; C5-C6-C7-C8 60°; C9-C10-O11-C12 -179°	0.000
2	C1-C2-C3-C4 -63°; C5-C6-C7-C8 63°; C9-C10-O11-C12 0°	0.004
3	C1-C2-C3-C4 172°; C5-C6-C7-C8 -117°; C9-C10-O11-C12 0°	0.025
4	C1-C2-C3-C4 171°; C5-C6-C7-C8 63°; C9-C10-O11-C12 0°	0.031